## Proton affinities, computed (isolated molecules, 298.15 K, machine-learned potential, ±0.5 kcal/mol)

### NCC#CCBr

ion formed,atom,proton affinity (kcal/mol)
[NH3+]CC#CCBr,N,213.2

### C1=C(Oc2ccccc2)CC1

ion formed,atom,proton affinity (kcal/mol)
C1=C([OH+]c2ccccc2)CC1,O,185.3